# Bonds broken and formed (computed, gas phase, 298.15 K, bond dissociation enthalpies in kJ/mol, ±1.8 kJ/mol)

O=CC(=O)O + bromine (BrBr) → O=CBr + O=C(O)Br
Broken: C-C in O=CC(=O)O 328.9, Br-Br in bromine (BrBr) 192.5
Formed: C-Br in O=CBr 283.1, C-Br in O=C(O)Br 287.7
ΔH = 521.4 - 570.8 = -49.4 kJ/mol